**Effects of one substituent (computed, gas phase, 298.15 K, machine-learned potential, ±2 kJ/mol)**

Bond dissociation enthalpy

substituent      molecule                           product                                   bond dissociation enthalpy (kJ/mol)
methoxycarbonyl  COC(=O)c1c[nH]c(Cc2ccccc2)n1       COC(=O)C1=C[N]C(Cc2ccccc2)=N1 + [H]       404.8
acetamido        CC(=O)Nc1c[nH]c(Cc2ccccc2)n1       CC(=O)NC1=C[N]C(Cc2ccccc2)=N1 + [H]       368.7
vinyl            C=Cc1c[nH]c(Cc2ccccc2)n1           C=CC1=C[N]C(Cc2ccccc2)=N1 + [H]           375.9
ethyl            CCc1c[nH]c(Cc2ccccc2)n1            CCC1=C[N]C(Cc2ccccc2)=N1 + [H]            385.7
phenyl           c1ccc(Cc2nc(-c3ccccc3)c[nH]2)cc1   C1=C(c2ccccc2)N=C(Cc2ccccc2)[N]1 + [H]    374.0
methyl           Cc1c[nH]c(Cc2ccccc2)n1             CC1=C[N]C(Cc2ccccc2)=N1 + [H]             384.0
ethynyl          C#Cc1c[nH]c(Cc2ccccc2)n1           C#CC1=C[N]C(Cc2ccccc2)=N1 + [H]           385.7
formyl           O=Cc1c[nH]c(Cc2ccccc2)n1           O=CC1=C[N]C(Cc2ccccc2)=N1 + [H]           404.9
fluoro           Fc1c[nH]c(Cc2ccccc2)n1             FC1=C[N]C(Cc2ccccc2)=N1 + [H]             379.3
cyano            N#Cc1c[nH]c(Cc2ccccc2)n1           N#CC1=C[N]C(Cc2ccccc2)=N1 + [H]           406.4
acetyl           CC(=O)c1c[nH]c(Cc2ccccc2)n1        CC(=O)C1=C[N]C(Cc2ccccc2)=N1 + [H]        401.9
mercapto         Sc1c[nH]c(Cc2ccccc2)n1             SC1=C[N]C(Cc2ccccc2)=N1 + [H]             366.2
methoxy          COc1c[nH]c(Cc2ccccc2)n1            COC1=C[N]C(Cc2ccccc2)=N1 + [H]            349.1
nitro            O=[N+]([O-])c1c[nH]c(Cc2ccccc2)n1  O=[N+]([O-])C1=C[N]C(Cc2ccccc2)=N1 + [H]  413.1
H                c1ccc(Cc2ncc[nH]2)cc1              C1=CN=C(Cc2ccccc2)[N]1 + [H]              395.2
bromo            Brc1c[nH]c(Cc2ccccc2)n1            BrC1=C[N]C(Cc2ccccc2)=N1 + [H]            384.0
methylsulfonyl   CS(=O)(=O)c1c[nH]c(Cc2ccccc2)n1    CS(=O)(=O)C1=C[N]C(Cc2ccccc2)=N1 + [H]    410.9
hydroxy          Oc1c[nH]c(Cc2ccccc2)n1             OC1=C[N]C(Cc2ccccc2)=N1 + [H]             358.5
chloro           Clc1c[nH]c(Cc2ccccc2)n1            ClC1=C[N]C(Cc2ccccc2)=N1 + [H]            382.9
isopropyl        CC(C)c1c[nH]c(Cc2ccccc2)n1         CC(C)C1=C[N]C(Cc2ccccc2)=N1 + [H]         385.8
carboxy          O=C(O)c1c[nH]c(Cc2ccccc2)n1        O=C(O)C1=C[N]C(Cc2ccccc2)=N1 + [H]        410.2
carbamoyl        NC(=O)c1c[nH]c(Cc2ccccc2)n1        NC(=O)C1=C[N]C(Cc2ccccc2)=N1 + [H]        402.6
methylthio       CSc1c[nH]c(Cc2ccccc2)n1            CSC1=C[N]C(Cc2ccccc2)=N1 + [H]            355.9
amino            Nc1c[nH]c(Cc2ccccc2)n1             NC1=C[N]C(Cc2ccccc2)=N1 + [H]             340.6
cyclopropyl      c1ccc(Cc2nc(C3CC3)c[nH]2)cc1       C1=C(C2CC2)N=C(Cc2ccccc2)[N]1 + [H]       375.1
acetoxy          CC(=O)Oc1c[nH]c(Cc2ccccc2)n1       CC(=O)OC1=C[N]C(Cc2ccccc2)=N1 + [H]       381.0
hydroxymethyl    OCc1c[nH]c(Cc2ccccc2)n1            OCC1=C[N]C(Cc2ccccc2)=N1 + [H]            386.7
trifluoromethyl  FC(F)(F)c1c[nH]c(Cc2ccccc2)n1      FC(F)(F)C1=C[N]C(Cc2ccccc2)=N1 + [H]      412.8
tert-butyl       CC(C)(C)c1c[nH]c(Cc2ccccc2)n1      CC(C)(C)C1=C[N]C(Cc2ccccc2)=N1 + [H]      387.6
dimethylamino    CN(C)c1c[nH]c(Cc2ccccc2)n1         CN(C)C1=C[N]C(Cc2ccccc2)=N1 + [H]         332.3
aminomethyl      NCc1c[nH]c(Cc2ccccc2)n1            NCC1=C[N]C(Cc2ccccc2)=N1 + [H]            387.7

Deprotonation enthalpy

substituent        molecule                      product                       deprotonation enthalpy (kJ/mol)
H                  O=C(O)Cc1ccn[nH]1             O=C(O)Cc1ccn[n-]1             1397.6
2-furyl            O=C(O)Cc1cc(-c2ccco2)n[nH]1   O=C(O)Cc1cc(-c2ccco2)n[n-]1   1379.0
fluoro             O=C(O)Cc1cc(F)n[nH]1          O=C(O)Cc1cc(F)n[n-]1          1377.0
dimethylphosphino  CP(C)c1cc(CC(=O)O)[nH]n1      CP(C)c1cc(CC(=O)O)[n-]n1      1378.7
acetamido          CC(=O)Nc1cc(CC(=O)O)[nH]n1    CC(=O)Nc1cc(CC(=O)O)[n-]n1    1378.5
4-pyridyl          O=C(O)Cc1cc(-c2ccncc2)n[nH]1  O=C(O)Cc1cc(-c2ccncc2)n[n-]1  1360.8
methoxycarbonyl    COC(=O)c1cc(CC(=O)O)[nH]n1    COC(=O)c1cc(CC(=O)O)[n-]n1    1366.3
phenyl             O=C(O)Cc1cc(-c2ccccc2)n[nH]1  O=C(O)Cc1cc(-c2ccccc2)n[n-]1  1378.7

Proton affinity

substituent     molecule              product                   proton affinity (kJ/mol)
cyclopropyl     NCC(=O)SCC1CC1        NCC(=[OH+])SCC1CC1        893.5
dihydroxyboryl  NCC(=O)SCB(O)O        NCC(=[OH+])SCB(O)O        889.8
4-aminophenyl   NCC(=O)SCc1ccc(N)cc1  NCC(=[OH+])SCc1ccc(N)cc1  905.6
H               CSC(=O)CN             CSC(=[OH+])CN             882.5
methoxy         COCSC(=O)CN           COCSC(=[OH+])CN           875.1
methylsulfinyl  CS(=O)CSC(=O)CN       CS(=O)CSC(=[OH+])CN       890.9